Bond strengths, computed (gas phase, 298.15 K, machine-learned potential, ±0.5 kcal/mol):

CC(C=O)C1CCC1:

bond: radicals formed, bond dissociation enthalpy (kcal/mol)
C-H: [CH2]C(C=O)C1CCC1 + [H], 101.7
C-H: CC(C=O)C1[CH]CC1 + [H], 100.4
C-H: CC(C=O)C1C[CH]C1 + [H], 100.2
C-H: CC(C=O)[C]1CCC1 + [H], 98.2
C-H: CC([C]=O)C1CCC1 + [H], 88.9
C-H: C[C](C=O)C1CCC1 + [H], 86.3
C-C: C[CH]C1CCC1 + [CH]=O, 81.8
C-C: C[CH]C=O + [CH]1CCC1, 79.7
C-C: [CH3] + O=C[CH]C1CCC1, 79.2

CC(C=O)CBr:

C-H: [CH2]C(C=O)CBr + [H], 102.3
C-H: CC([CH]Br)C=O + [H], 99.3
C-H: CC([C]=O)CBr + [H], 89.5
C-H: C[C](C=O)CBr + [H], 86.0
C-C: [CH3] + O=C[CH]CBr, 80.2
C-C: C[CH]C=O + [CH2]Br, 78.5
C-C: C[CH]CBr + [CH]=O, 78.1
C-Br: [CH2]C(C)C=O + [Br], 70.8

CC(C=O)CC#N:

C-C: [CH2]C(C)C=O + [C]#N, 121.2
C-H: [CH2]C(C=O)CC#N + [H], 102.5
C-H: CC([CH]C#N)C=O + [H], 93.8
C-H: CC([C]=O)CC#N + [H], 90.2
C-H: C[C](C=O)CC#N + [H], 88.2
C-C: C[CH]CC#N + [CH]=O, 83.0
C-C: [CH3] + N#CC[CH]C=O, 82.7
C-C: C[CH]C=O + [CH2]C#N, 72.5

CC(C=O)CC(N)=O:

N-H: CC(C=O)CC([NH])=O + [H], 113.0
C-H: [CH2]C(C=O)CC(N)=O + [H], 101.8
C-N: CC(C=O)C[C]=O + [NH2], 100.0
C-H: CC([CH]C(N)=O)C=O + [H], 95.3
C-H: CC([C]=O)CC(N)=O + [H], 90.4
C-C: [CH2]C(C)C=O + N[C]=O, 88.9
C-H: C[C](C=O)CC(N)=O + [H], 84.9
C-C: C[CH]CC(N)=O + [CH]=O, 83.4
C-C: [CH3] + NC(=O)C[CH]C=O, 79.4
C-C: C[CH]C=O + [CH2]C(N)=O, 77.0

CC(C=O)CCC#N:

C-C: [CH2]CC(C)C=O + [C]#N, 122.3
C-H: [CH2]C(C=O)CCC#N + [H], 101.9
C-H: CC([CH]CC#N)C=O + [H], 100.8
C-H: CC(C=O)C[CH]C#N + [H], 93.4
C-H: CC([C]=O)CCC#N + [H], 90.0
C-H: C[C](C=O)CCC#N + [H], 86.8
C-C: [CH2]C(C)C=O + [CH2]C#N, 84.3
C-C: C[CH]CCC#N + [CH]=O, 82.9
C-C: [CH3] + N#CCC[CH]C=O, 81.3
C-C: C[CH]C=O + [CH2]CC#N, 80.7

CC(C=O)CCC(=O)O:

O-H: CC(C=O)CCC([O])=O + [H], 109.0
C-O: CC(C=O)CC[C]=O + [OH], 108.8
C-H: [CH2]C(C=O)CCC(=O)O + [H], 101.7
C-H: CC([CH]CC(=O)O)C=O + [H], 98.7
C-C: [CH2]CC(C)C=O + O=[C]O, 93.3
C-H: CC(C=O)C[CH]C(=O)O + [H], 93.2
C-H: CC([C]=O)CCC(=O)O + [H], 88.6
C-C: [CH2]C(C)C=O + [CH2]C(=O)O, 86.1
C-H: C[C](C=O)CCC(=O)O + [H], 85.3
C-C: C[CH]CCC(=O)O + [CH]=O, 82.0
C-C: [CH3] + O=C[CH]CCC(=O)O, 79.4
C-C: C[CH]C=O + [CH2]CC(=O)O, 78.5